Calculated forces (±9 meV/Å), one bond to hydrogen stretched or pressed. Atoms in the order of the SMILES, hydrogens last

molecule                   bond    relaxed length (Å)  length (Å)  force on H, away from its neighbour (meV/Å)  energy above the relaxed shape (meV)
NC[C@@H]1C=C[C@@H](S)C=C1  C9–H20  1.084               1.301       -4066                                        539
C=C[C@H](C)S/C=C\C=O       C8–H19  1.104               1.214       -2361                                        144
O=[N+]([O-])OCCC1CC1       C7–H14  1.081               0.951       6605                                         375